Calculated electron affinities of radicals (gas phase, 298.15 K, ±0.03 eV)

radical: anion; electron affinity (eV)
- CC(=O)N(C(C)C[N]O)C1(C(F)(F)F)OC1S(N)(=O)=O: CC(=O)N(C(C)C[N-]O)C1(C(F)(F)F)OC1S(N)(=O)=O; 1.216
- CC(=O)N(C(C)CN[O])C1(C(F)(F)F)OC1S(N)(=O)=O: CC(=O)N(C(C)CN[O-])C1(C(F)(F)F)OC1S(N)(=O)=O; 1.372
- CC(=O)N(C)C1OCCC(C)(C[NH])C1N(C)C: CC(=O)N(C)C1OCCC(C)(C[NH-])C1N(C)C; 1.430
- [CH2]C(=O)N(C)C1OCCC(C)(CN)C1N(C)C: [CH2-]C(=O)N(C)C1OCCC(C)(CN)C1N(C)C; 1.604
- [CH2]C(=O)N(C)C1CNC2OOCC21: [CH2-]C(=O)N(C)C1CNC2OOCC21; 1.936
- [CH2]C(=O)N(C)c1cnn(C(N)[Si](C)(C)C)n1: [CH2-]C(=O)N(C)c1cnn(C(N)[Si](C)(C)C)n1; 2.109
- [CH2]C(=O)N(C)c1nocc1SC1CCCc2sc(C(C)(C)C)nc21: [CH2-]C(=O)N(C)c1nocc1SC1CCCc2sc(C(C)(C)C)nc21; 2.153
- [CH2]C(=O)N(C=NO)c1nnco1: [CH2-]C(=O)N(C=NO)c1nnco1; 2.643
- [CH2]C(=O)N(C(C)CNO)C1(C(F)(F)F)OC1S(N)(=O)=O: [CH2-]C(=O)N(C(C)CNO)C1(C(F)(F)F)OC1S(N)(=O)=O; 2.648
- [CH2]C(=O)N(C)c1nc2onnc2c(F)c1Br: [CH2-]C(=O)N(C)c1nc2onnc2c(F)c1Br; 2.667
- CC(=O)N(C(C)CNO)C1(C(F)(F)F)O[C]1S(N)(=O)=O: CC(=O)N(C(C)CNO)C1(C(F)(F)F)O[C-]1S(N)(=O)=O; 2.748
- CC(=O)N(C#N)c1ncc(C(C)[CH]C(=O)OCP(C)C)[nH]1: CC(=O)N(C#N)c1ncc(C(C)[CH-]C(=O)OCP(C)C)[nH]1; 2.898
- [CH2]C(=O)N(C#N)c1ncc(C(C)CC(=O)OCP(C)C)[nH]1: [CH2-]C(=O)N(C#N)c1ncc(C(C)CC(=O)OCP(C)C)[nH]1; 3.134
- [CH2]C(=O)N(C(=O)Nc1ncns1)c1cnccn1: [CH2-]C(=O)N(C(=O)Nc1ncns1)c1cnccn1; 3.149
- CC(=O)N(C(=O)N1CCCOC1)C1=C(C(=O)O)[N]C=C1: CC(=O)N(C(=O)N1CCCOC1)c1cc[n-]c1C(=O)O; 3.179
- CC(=O)N(C#N)C1=NC=C(C(C)CC(=O)OCP(C)C)[N]1: CC(=O)N(C#N)c1ncc(C(C)CC(=O)OCP(C)C)[n-]1; 3.363
- CC(=O)N(C(C)CNO)C1(C(F)(F)F)OC1S([NH])(=O)=O: CC(=O)N(C(C)CNO)C1(C(F)(F)F)OC1S([NH-])(=O)=O; 3.996
- CC(=O)N(C(=O)[N]c1ncns1)c1cnccn1: CC(=O)N(C(=O)[N-]c1ncns1)c1cnccn1; 4.053
- CC(=O)N(C(=O)N1CCCOC1)c1cc[nH]c1C([O])=O: CC(=O)N(C(=O)N1CCCOC1)c1cc[nH]c1C(=O)[O-]; 4.265